Geometry (calculated, gas phase, Å, at the energy minimum):

13
C3H5N3OS
C -0.219 0.286 0.267
H -1.851 0.010 -1.124
H -0.203 -1.787 -0.188
O 0.089 0.819 1.306
H -2.051 1.362 0.018
N 1.751 -1.233 0.427
S -0.646 1.880 -1.890
C 0.499 -0.947 -0.253
H 0.737 -0.803 -1.304
N 1.639 -1.458 1.640
H -0.090 2.760 -1.049
N 1.687 -1.703 2.744
C -1.341 0.814 -0.594

Structure: [N-]=[N+]=NCC(=O)CS

36
C15H19NO
C 0.804 0.961 1.492
C -1.004 -0.875 -0.893
H -4.036 -2.774 1.251
H -0.461 1.751 0.007
H 3.610 3.898 2.260
H 0.887 -3.069 -2.671
C -1.841 -0.451 -1.921
C 3.250 1.876 1.507
C -3.194 -2.152 0.994
H -0.976 -1.875 -5.506
C 1.723 2.116 1.646
H -2.373 -0.630 -3.990
H 4.254 2.679 3.374
H 1.011 0.098 2.123
O -2.435 0.139 0.799
C -0.022 -1.817 -1.184
H 0.297 -2.811 -4.999
H -2.617 0.272 -1.709
H 3.504 0.864 1.825
H 0.643 -2.157 -0.399
C -1.704 -0.960 -3.205
H -2.281 -2.632 0.680
H 1.420 3.496 3.422
H -4.292 -0.381 1.338
N -0.619 -2.463 -4.772
C -0.718 -1.903 -3.495
H 3.705 2.071 0.539
C 0.124 -2.329 -2.466
C -0.229 0.909 0.651
H 1.937 1.842 3.801
H -0.808 -1.050 1.232
C -1.107 -0.293 0.499
C -3.350 -0.829 1.053
C 2.008 2.651 3.073
H 1.415 2.935 0.994
C 3.472 2.891 2.649

Structure: C=CO[C@H](/C=C/C1CCC1)c1ccc(N)cc1

17
C3H11NSSi
C 0.086 0.062 0.701
H -0.131 0.315 1.745
H -1.824 0.870 0.156
N -0.728 0.569 -1.574
C -0.787 0.971 -0.168
H 2.228 1.802 0.787
H -2.412 -1.412 -0.376
H -0.499 2.015 0.004
H 2.320 0.146 -0.945
H 0.198 0.719 -1.953
H 0.361 -2.025 1.199
C -0.212 -1.423 0.494
H -1.360 1.135 -2.124
Si 1.924 0.394 0.459
H 0.058 -1.740 -0.511
S -1.942 -1.903 0.776
H 2.718 -0.496 1.329

Structure: NC[C@H]([SiH3])CS

41
C12H17BF3N4O2PS
N 1.799 2.590 -0.237
H 1.535 4.731 1.694
H 1.263 -1.610 -0.300
H 1.937 4.341 3.368
H -0.630 -3.553 -1.686
S 1.863 1.469 4.921
H 2.650 2.549 4.868
C -0.047 -3.209 -0.831
H 0.703 -3.971 -0.614
C 0.934 1.969 0.609
F -2.174 1.432 -1.377
C -0.320 -0.728 -1.505
C 0.466 0.518 -1.193
C -2.602 0.273 -0.863
O -0.096 -0.181 -4.009
C 1.714 1.231 3.131
C -1.437 -0.632 -0.416
N 1.966 2.220 -1.476
N -0.741 0.078 0.681
H -1.307 0.440 1.436
H -2.672 -1.784 0.898
O -1.606 -1.867 -3.379
P 0.708 2.560 2.324
F -3.385 -0.298 -1.772
H 1.348 -2.021 -2.000
B -0.714 -0.895 -3.043
C -2.023 -1.966 0.039
C 1.896 3.945 2.354
H -0.369 -2.672 1.226
H 0.553 0.446 -3.649
H 2.699 1.139 2.675
C 0.207 0.904 0.122
C 0.658 -1.904 -1.162
N 1.304 1.151 -1.975
H 1.191 0.282 3.009
H -1.449 -3.933 0.650
C -0.960 -3.001 0.368
H -2.651 -2.344 -0.768
F -3.374 0.577 0.194
H -1.725 -1.917 -4.331
H 2.887 3.643 2.021

Structure: C[P@](CS)c1nnnc2c1N[C@]1(C(F)(F)F)CCCC[C@]21B(O)O

41
C12H17BF3N4O2PS
C 1.366 0.408 -0.401
O -0.234 -2.004 -1.468
H -4.528 1.985 1.671
H -5.013 1.200 -1.562
C -0.134 -0.463 1.182
H 4.437 -1.759 0.576
F 1.169 1.937 1.452
H -0.205 1.620 -1.237
H 2.538 0.950 -2.146
H 1.819 -0.650 -2.182
N -1.894 -0.509 2.632
H -4.804 0.198 -0.120
H -3.496 3.424 1.567
B 0.581 -2.107 -0.385
P -3.081 1.951 -0.307
H 4.160 -0.993 -1.836
H 0.415 -4.028 -0.394
C -4.108 2.727 0.996
C 2.324 0.071 -1.538
C 3.467 -1.585 0.111
H -0.427 -1.086 -1.700
H -4.906 3.292 0.513
C 1.887 1.658 0.360
N -0.648 -0.932 2.289
O 0.873 -3.341 0.096
H 2.775 -0.452 1.852
F 3.160 1.596 0.746
H 4.281 0.270 -0.645
C 3.638 -0.531 -0.998
C 2.427 -1.247 1.194
C -2.069 0.818 0.714
C 1.145 -0.847 0.480
C -0.807 0.439 0.339
C -4.279 0.692 -0.936
F 1.783 2.724 -0.456
N -0.026 0.737 -0.777
N -2.567 0.308 1.875
S -3.489 -0.542 -2.004
H -2.945 -1.270 -1.023
H 3.170 -2.532 -0.342
H 2.247 -2.125 1.812

Structure: C[P@](CS)c1nnnc2c1N[C@]1(C(F)(F)F)CCCC[C@@]21B(O)O